## Isomers of C13H17NO3S (computed, isolated molecules, 298.15 K, machine-learned potential, ±1.2 kJ/mol)

isomer	ΔH relative to the lowest isomer listed (kJ/mol)
O=C(O)[C@H]1CC[C@H]2C[C@@H](Oc3ccsc3)N[C@@H]2C1	0
O=C(O)[C@H]1CC[C@H]2C[C@@H](Oc3ccsc3)N[C@H]2C1	2
O=C(O)[C@H]1CC[C@@H]2C[C@@H](Oc3ccsc3)N[C@@H]2C1	3
O=C(O)[C@H]1CC[C@H]2C[C@H](Oc3ccsc3)N[C@@H]2C1	4